# Calculated geometry (gas phase, Å, at the energy minimum)

39
C14H18N2O3S2
H -1.54 -2.45 -4.79
H 1.67 3.05 2.24
C 1.13 1.30 3.35
N -1.19 -0.73 -3.62
N 3.14 2.27 4.17
H 0.54 -3.51 -3.41
H -0.27 2.89 0.69
C -0.12 -0.32 -2.72
H 0.32 -0.46 4.29
H 0.17 0.81 -0.92
H 0.67 0.24 -3.24
H -1.62 -0.62 2.73
C -0.88 0.16 2.62
H 0.07 -1.75 -5.02
H -1.01 1.51 -2.01
C 0.49 -1.67 -2.22
H -2.68 -0.14 -1.49
C -1.80 -0.08 -0.84
H -1.42 -0.00 -4.28
C 0.20 0.27 3.49
C 0.28 -1.89 -0.73
O -3.44 0.28 1.16
H 4.71 2.86 4.98
H 1.56 -1.64 -2.40
C -0.65 0.57 -1.60
H 0.56 -2.91 -0.45
C -0.11 2.15 1.46
H 2.32 0.62 5.08
H -0.99 -3.21 -2.57
S -1.45 -1.75 -0.22
C 0.96 2.25 2.33
C 2.25 1.36 4.28
C -0.72 -1.95 -4.28
O 4.11 2.13 5.16
C -0.16 -2.74 -3.11
H 0.90 -1.22 -0.13
C -1.02 1.10 1.61
S -2.38 0.98 0.49
O -2.60 2.28 -0.08
SMILES: O=S(=O)(c1ccc(/C=N/O)cc1)[C@H]1C[C@@H]2NCC[C@@H]2CS1